Bond dissociation enthalpy by substituent (calculated, isolated molecules, 298.15 K, machine-learned potential, ±0.5 kcal/mol)

substituent: molecule, product, bond dissociation enthalpy (kcal/mol)
- vinyl: C=CCCC(C)C=O, [CH2]C=C + [CH2]C(C)C=O, 75.0
- ethynyl: C#CCCC(C)C=O, C#C[CH2] + [CH2]C(C)C=O, 79.3
- dimethylamino: CC(C=O)CCN(C)C, [CH2]C(C)C=O + [CH2]N(C)C, 82.4
- amino: CC(C=O)CCN, [CH2]C(C)C=O + [CH2]N, 82.8
- methylthio: CSCCC(C)C=O, [CH2]SC + [CH2]C(C)C=O, 82.8
- formyl: CC(C=O)CCC=O, [CH2]C(C)C=O + [CH2]C=O, 83.7
- mercapto: CC(C=O)CCS, [CH2]C(C)C=O + [CH2]S, 83.9
- cyano: CC(C=O)CCC#N, [CH2]C(C)C=O + [CH2]C#N, 84.3
- cyclopropyl: CC(C=O)CCC1CC1, [CH2]C(C)C=O + [CH2]C1CC1, 86.4
- methoxycarbonyl: COC(=O)CCC(C)C=O, [CH2]C(=O)OC + [CH2]C(C)C=O, 87.0
- methoxy: COCCC(C)C=O, [CH2]OC + [CH2]C(C)C=O, 87.3
- tert-butyl: CC(C=O)CCC(C)(C)C, [CH2]C(C)C=O + [CH2]C(C)(C)C, 89.0
- chloro: CC(C=O)CCCl, [CH2]C(C)C=O + [CH2]Cl, 89.4
- acetoxy: CC(=O)OCCC(C)C=O, [CH2]OC(C)=O + [CH2]C(C)C=O, 89.9
- benzyl: CC(C=O)CCCc1ccccc1, [CH2]C(C)C=O + [CH2]Cc1ccccc1, 89.9
- hydroxymethyl: CC(C=O)CCCO, [CH2]C(C)C=O + [CH2]CO, 90.5
- bromo: CC(C=O)CCBr, [CH2]C(C)C=O + [CH2]Br, 90.6
- nitro: CC(C=O)CC[N+](=O)[O-], [CH2]C(C)C=O + [CH2][N+](=O)[O-], 91.5
- trifluoromethyl: CC(C=O)CCC(F)(F)F, [CH2]C(C)C=O + [CH2]C(F)(F)F, 93.0
- methylsulfonyl: CC(C=O)CCS(C)(=O)=O, [CH2]C(C)C=O + [CH2]S(C)(=O)=O, 94.0

- methylthio: CSCCCOC(C)=O, CSC[CH]COC(C)=O + [H], 97.8
- bromo: CC(=O)OCCCBr, CC(=O)OC[CH]CBr + [H], 97.9
- isopropyl: CC(=O)OCCCC(C)C, CC(=O)OC[CH]CC(C)C + [H], 98.7
- acetamido: CC(=O)NCCCOC(C)=O, CC(=O)NC[CH]COC(C)=O + [H], 98.8
- mercapto: CC(=O)OCCCS, CC(=O)OC[CH]CS + [H], 99.0
- ethyl: CCCCCOC(C)=O, CCC[CH]COC(C)=O + [H], 99.5
- chloro: CC(=O)OCCCCl, CC(=O)OC[CH]CCl + [H], 99.7
- cyanomethyl: CC(=O)OCCCCC#N, CC(=O)OC[CH]CCC#N + [H], 99.7
- formyl: CC(=O)OCCCC=O, CC(=O)OC[CH]CC=O + [H], 99.9
- dimethylamino: CC(=O)OCCCN(C)C, CC(=O)OC[CH]CN(C)C + [H], 100.0
- methoxymethyl: COCCCCOC(C)=O, COCC[CH]COC(C)=O + [H], 100.0
- allyl: C=CCCCCOC(C)=O, C=CCC[CH]COC(C)=O + [H], 100.1
- fluoromethyl: CC(=O)OCCCCF, CC(=O)OC[CH]CCF + [H], 100.2
- methyl: CCCCOC(C)=O, CC[CH]COC(C)=O + [H], 100.2
- carboxy: CC(=O)OCCCC(=O)O, CC(=O)OC[CH]CC(=O)O + [H], 100.7
- ethynyl: C#CCCCOC(C)=O, C#CC[CH]COC(C)=O + [H], 100.9
- nitro: CC(=O)OCCC[N+](=O)[O-], CC(=O)OC[CH]C[N+](=O)[O-] + [H], 101.1
- methoxycarbonyl: COC(=O)CCCOC(C)=O, COC(=O)C[CH]COC(C)=O + [H], 101.1
- trifluoromethyl: CC(=O)OCCCC(F)(F)F, CC(=O)OC[CH]CC(F)(F)F + [H], 101.1
- cyano: CC(=O)OCCCC#N, CC(=O)OC[CH]CC#N + [H], 101.5

- tert-butyl: CC(C)(C)c1cccc2cc([N+](=O)[O-])[nH]c12, CC(C)(C)c1[c]ccc2cc([N+](=O)[O-])[nH]c12 + [H], 111.4
- acetyl: CC(=O)c1cccc2cc([N+](=O)[O-])[nH]c12, CC(=O)c1[c]ccc2cc([N+](=O)[O-])[nH]c12 + [H], 112.5
- dimethylamino: CN(C)c1cccc2cc([N+](=O)[O-])[nH]c12, CN(C)c1[c]ccc2cc([N+](=O)[O-])[nH]c12 + [H], 112.9
- methylthio: CSc1cccc2cc([N+](=O)[O-])[nH]c12, CSc1[c]ccc2cc([N+](=O)[O-])[nH]c12 + [H], 113.1
- aminomethyl: NCc1cccc2cc([N+](=O)[O-])[nH]c12, NCc1[c]ccc2cc([N+](=O)[O-])[nH]c12 + [H], 113.1
- methyl: Cc1cccc2cc([N+](=O)[O-])[nH]c12, Cc1[c]ccc2cc([N+](=O)[O-])[nH]c12 + [H], 113.1
- vinyl: C=Cc1cccc2cc([N+](=O)[O-])[nH]c12, C=Cc1[c]ccc2cc([N+](=O)[O-])[nH]c12 + [H], 113.3
- phenyl: O=[N+]([O-])c1cc2cccc(-c3ccccc3)c2[nH]1, O=[N+]([O-])c1cc2cc[c]c(-c3ccccc3)c2[nH]1 + [H], 113.3
- cyclopropyl: O=[N+]([O-])c1cc2cccc(C3CC3)c2[nH]1, O=[N+]([O-])c1cc2cc[c]c(C3CC3)c2[nH]1 + [H], 113.4
- methoxy: COc1cccc2cc([N+](=O)[O-])[nH]c12, COc1[c]ccc2cc([N+](=O)[O-])[nH]c12 + [H], 113.5
- formyl: O=Cc1cccc2cc([N+](=O)[O-])[nH]c12, O=Cc1[c]ccc2cc([N+](=O)[O-])[nH]c12 + [H], 113.9
- mercapto: O=[N+]([O-])c1cc2cccc(S)c2[nH]1, O=[N+]([O-])c1cc2cc[c]c(S)c2[nH]1 + [H], 114.1
- methoxycarbonyl: COC(=O)c1cccc2cc([N+](=O)[O-])[nH]c12, COC(=O)c1[c]ccc2cc([N+](=O)[O-])[nH]c12 + [H], 114.2
- carboxy: O=C(O)c1cccc2cc([N+](=O)[O-])[nH]c12, O=C(O)c1[c]ccc2cc([N+](=O)[O-])[nH]c12 + [H], 114.4
- bromo: O=[N+]([O-])c1cc2cccc(Br)c2[nH]1, O=[N+]([O-])c1cc2cc[c]c(Br)c2[nH]1 + [H], 114.4
- ethynyl: C#Cc1cccc2cc([N+](=O)[O-])[nH]c12, C#Cc1[c]ccc2cc([N+](=O)[O-])[nH]c12 + [H], 114.5
- trifluoromethyl: O=[N+]([O-])c1cc2cccc(C(F)(F)F)c2[nH]1, O=[N+]([O-])c1cc2cc[c]c(C(F)(F)F)c2[nH]1 + [H], 114.7
- chloro: O=[N+]([O-])c1cc2cccc(Cl)c2[nH]1, O=[N+]([O-])c1cc2cc[c]c(Cl)c2[nH]1 + [H], 114.9
- cyano: N#Cc1cccc2cc([N+](=O)[O-])[nH]c12, N#Cc1[c]ccc2cc([N+](=O)[O-])[nH]c12 + [H], 115.0
- nitro: O=[N+]([O-])c1cc2cccc([N+](=O)[O-])c2[nH]1, O=[N+]([O-])c1cc2cc[c]c([N+](=O)[O-])c2[nH]1 + [H], 116.0